**Geometry and vibrations, computed (gas phase, Å, at the energy minimum)**

c1ccc(CNc2cnc3ccccc3c2)nc1, C15H13N3:

Frequencies (harmonic, cm-1): 27, 32, 58, 89, 142, 161, 190, 221, 260, 311, 370, 408, 422, 463, 482, 497, 499, 533, 544, 600, 613, 626, 648, 657, 745, 759, 764, 767, 789, 794, 853, 856, 882, 902, 936, 937, 972, 980, 994, 1005, 1013, 1014, 1031, 1038, 1068, 1116, 1139, 1144, 1163, 1169, 1210, 1228, 1252, 1258, 1262, 1279, 1305, 1323, 1368, 1389, 1405, 1426, 1450, 1474, 1504, 1509, 1518, 1526, 1549, 1617, 1622, 1647, 1657, 1666, 2950, 3040, 3132, 3170, 3180, 3185, 3187, 3187, 3198, 3202, 3210, 3217, 3559
Zero-point energy: 655.2 kJ/mol
Entropy at 298.15 K (vibrations below 60 cm^-1 counted as 60): 493.1 J/(mol K)
Rotational constants (GHz): 1.648, 0.160, 0.147

31
C15H13N3
H 1.20 0.96 -5.32
H -2.22 1.98 6.01
N 0.13 0.81 0.68
H 0.58 -0.89 1.82
C 1.16 0.06 -4.72
C -0.78 0.37 2.88
N 0.70 1.47 -2.84
C 0.89 0.21 -3.34
C -1.74 2.16 3.93
C -1.80 1.49 5.14
H 1.46 -3.31 -4.87
C 0.45 1.59 -1.57
H 0.31 2.60 -1.19
C 1.30 -2.33 -4.43
H -1.05 -0.86 1.16
C -0.26 -0.23 1.59
H -0.34 1.68 0.87
H 1.56 -1.29 -6.31
H -0.41 -1.39 4.05
H 1.00 -3.09 -2.46
C 0.37 0.51 -0.64
C -1.32 0.19 5.20
C 0.56 -0.76 -1.13
C 0.83 -0.94 -2.51
H 0.51 -1.63 -0.49
H -2.10 3.18 3.84
C -0.80 -0.38 4.05
H -1.35 -0.37 6.12
C 1.36 -1.18 -5.26
C 1.05 -2.21 -3.09
N -1.24 1.62 2.81

c1ccc(CNc2cnc3ccncc3c2)cc1, C15H13N3:

Frequencies (harmonic, cm-1): 28, 31, 42, 96, 141, 186, 206, 225, 292, 324, 393, 410, 420, 444, 448, 478, 480, 525, 539, 554, 626, 640, 663, 670, 709, 728, 753, 799, 802, 816, 844, 864, 881, 912, 929, 942, 949, 987, 988, 992, 1009, 1018, 1038, 1048, 1051, 1086, 1113, 1157, 1173, 1195, 1218, 1235, 1249, 1259, 1287, 1310, 1319, 1347, 1360, 1386, 1398, 1430, 1444, 1469, 1489, 1494, 1516, 1532, 1546, 1616, 1635, 1640, 1654, 1665, 2986, 3077, 3126, 3144, 3164, 3183, 3189, 3192, 3193, 3200, 3209, 3212, 3620
Zero-point energy: 655.8 kJ/mol
Entropy at 298.15 K (vibrations below 60 cm^-1 counted as 60): 490.2 J/(mol K)
Rotational constants (GHz): 0.809, 0.247, 0.210

31
C15H13N3
H 0.63 -0.22 0.64
C 1.71 -0.62 -1.20
C -1.66 0.34 1.70
N -1.74 -1.36 -0.10
H -2.52 3.43 0.60
H -0.64 -0.06 3.54
N 4.00 0.04 -1.59
C 2.78 -1.14 -3.30
H -1.43 -2.29 -2.51
H 4.81 -0.46 -3.43
C -0.53 -1.82 -2.13
H -2.67 -1.54 1.72
C 2.94 -0.02 -0.82
H -0.53 2.32 4.22
H -1.47 4.07 2.74
C -1.53 3.03 2.46
C -2.12 2.67 1.25
H 2.75 -1.58 -4.29
C -2.18 1.33 0.87
H -0.91 -1.66 1.81
C 0.59 -0.67 -0.35
C -1.06 0.71 2.90
C -0.56 -1.27 -0.81
H -2.63 1.04 -0.07
C -1.74 -1.12 1.33
H -2.35 -2.10 -0.41
C 1.64 -1.20 -2.48
N 0.50 -1.80 -2.94
C 3.91 -0.53 -2.82
C -1.00 2.04 3.28
H 3.02 0.44 0.16

c1ccc(CNc2cnccn2)cc1, C11H11N3:

Frequencies (harmonic, cm-1): 16, 40, 60, 132, 182, 196, 302, 346, 411, 424, 436, 484, 518, 539, 611, 618, 628, 659, 712, 766, 769, 829, 844, 848, 862, 923, 937, 976, 982, 990, 1008, 1019, 1021, 1050, 1071, 1099, 1105, 1172, 1177, 1199, 1230, 1235, 1249, 1319, 1337, 1354, 1368, 1389, 1424, 1483, 1490, 1512, 1532, 1542, 1591, 1633, 1635, 1653, 3071, 3140, 3150, 3161, 3179, 3182, 3190, 3199, 3207, 3208, 3611
Zero-point energy: 533.7 kJ/mol
Entropy at 298.15 K (vibrations below 60 cm^-1 counted as 60): 442.3 J/(mol K)
Rotational constants (GHz): 1.536, 0.394, 0.365

25
C11H11N3
N 0.84 -0.70 -1.87
C -1.91 1.29 2.61
N 1.43 1.03 -0.43
H -3.30 -1.18 0.76
H -3.45 -0.15 3.00
C 2.25 -2.63 -1.95
C -2.74 0.22 2.28
H 3.42 -0.58 0.28
C 1.15 -1.90 -2.38
H 0.50 -2.29 -3.15
C 1.65 -0.23 -0.94
H -0.35 2.60 1.93
H 1.90 1.21 0.44
H 2.48 -3.60 -2.37
C 2.77 -0.98 -0.49
C -2.65 -0.36 1.02
H 0.29 2.75 -0.44
N 3.06 -2.16 -0.99
C -1.74 0.12 0.09
H -0.20 1.51 -1.59
C -0.99 1.76 1.67
H -1.67 -0.33 -0.89
H -1.97 1.75 3.58
C -0.90 1.18 0.41
C 0.13 1.68 -0.57

c1ccc(CNc2cncnc2)cc1, C11H11N3:

Frequencies (harmonic, cm-1): 27, 39, 57, 160, 174, 246, 260, 320, 409, 417, 425, 465, 508, 518, 582, 627, 631, 673, 708, 739, 744, 807, 838, 863, 897, 924, 955, 975, 992, 1007, 1018, 1020, 1048, 1049, 1086, 1111, 1149, 1173, 1195, 1208, 1215, 1229, 1288, 1314, 1327, 1348, 1379, 1396, 1445, 1465, 1489, 1496, 1526, 1534, 1609, 1631, 1636, 1655, 2991, 3077, 3142, 3166, 3183, 3186, 3192, 3200, 3200, 3209, 3623
Zero-point energy: 533.5 kJ/mol
Entropy at 298.15 K (vibrations below 60 cm^-1 counted as 60): 441.8 J/(mol K)
Rotational constants (GHz): 1.579, 0.387, 0.364

25
C11H11N3
C 2.43 -0.26 0.38
C -1.57 1.17 -0.16
N -0.96 1.09 1.08
N -3.56 1.50 -1.44
C 3.05 -1.47 0.10
H 2.97 0.67 0.21
C -0.90 0.94 -1.36
C 1.12 -0.22 0.85
H 0.51 -3.56 0.90
H 0.16 0.70 -1.39
C 0.48 1.11 1.19
H -3.53 1.63 0.62
C 2.36 -2.66 0.29
C -2.82 1.27 -2.52
C 0.44 -1.42 1.04
H 4.07 -1.48 -0.27
C -2.93 1.45 -0.27
N -1.52 0.99 -2.54
H 0.73 1.37 2.22
H -1.44 1.61 1.80
H 0.92 1.88 0.55
H 2.84 -3.61 0.06
H -3.33 1.31 -3.48
C 1.06 -2.63 0.76
H -0.58 -1.39 1.39